# Enthalpies of isomers of C16H27BN2O3Si, calculated (gas phase, 298.15 K, ±1.4 kJ/mol)

isomer                                              ΔH relative to the lowest isomer listed (kJ/mol)
CN(c1ccc(/N=C/[C@@H]2CCCCO2)c(B(O)O)c1)[Si](C)(C)C  0
CN(c1ccc(/N=C\[C@@H]2CCCCO2)c(B(O)O)c1)[Si](C)(C)C  27